Computed forces (±0.009 eV/Å), one bond to hydrogen stretched or pressed. Atoms in the order of the SMILES, hydrogens last

molecule                            bond     relaxed length (Å)  length (Å)  force on H, away from its neighbour (eV/Å)  energy above the relaxed shape (eV)
C[S@](=O)[C@@](N)(O)CS              C1–H10   1.088               1.000       3.784                                       0.151
CC#C[C@H]1C(=O)NC(=O)[C@H]1OC(C)=O  C13–H21  1.083               1.192       -2.760                                      0.166
C=CC=C=CCc1ccc(C(F)(F)F)cc1         C15–H26  1.080               0.994       3.935                                       0.156
C=C(C)C[C@H](F)C1CCC1               C9–H22   1.089               1.306       -3.901                                      0.522
O=C[C@H](O)/C=C/CC(=O)O             O10–H18  0.966               1.158       -5.084                                      0.609
CS(=O)(=O)[C@H](O)/C=C/C(=O)C(F)F   C5–H17   1.098               0.966       6.113                                       0.352